Computed reaction enthalpies from bond strengths (isolated molecules, 298.15 K, bond dissociation enthalpies in kcal/mol, from a machine-learned potential, ±0.5 kcal/mol)

C#CCOC(=O)C(N)CN + [H][H] → N + C#CCOC(=O)C(C)N; broken N-C in C#CCOC(=O)C(N)CN 87.4, H-H in [H][H] 104.1; formed N-H in N 107.2, C-H in C#CCOC(=O)C(C)N 102.4; ΔH 191.5 - 209.6 = -18.1 kcal/mol